Reaction energies (calculated, isolated molecules, 298.15 K, machine-learned potential, ±3 kJ/mol)

reaction	ΔH (kJ/mol)	ΔG (kJ/mol)
O=C(OCS)C(O)CO → O=CC(O)C(=O)OCS + [H][H] (hydrogen)	88	52
CC (ethane) + O=CC1CCCC(c2ccccc2)N1 → CC(=O)C1CCCC(c2ccccc2)N1 + C (methane)	-38	-35
CC(=O)NC1OC(N)CCC1Cl + Cl (hydrogen chloride) → CC(=O)NC1CCCC(N)O1 + ClCl (chlorine)	127	124
C=CC(CCC(C)Cl)SC → C=CCCC(C=C)SC + Cl (hydrogen chloride)	73	28
CC(=O)C(N)(O)Cc1ccc(F)c(Cl)c1 + Cl (hydrogen chloride) → CC(=O)C(N)(O)Cc1ccc(F)cc1 + ClCl (chlorine)	112	109
ClCc1ccc2nc(Cl)[nH]c2c1 + Cl (hydrogen chloride) → Cc1ccc2nc(Cl)[nH]c2c1 + ClCl (chlorine)	114	110